Calculated bond strengths (gas phase, 298.15 K, machine-learned potential, ±2 kJ/mol)

**CC(C)c1cccc(C(=O)OCO)c1**

| bond | radicals formed | bond dissociation enthalpy (kJ/mol) |
| --- | --- | --- |
| C-H | CC(C)c1cc[c]c(C(=O)OCO)c1 + [H] | 477 |
| C-H | CC(C)c1[c]c(C(=O)OCO)ccc1 + [H] | 473 |
| C-H | CC(C)c1c[c]cc(C(=O)OCO)c1 + [H] | 472 |
| C-H | CC(C)c1[c]ccc(C(=O)OCO)c1 + [H] | 469 |
| C-C | CC(C)c1c[c]ccc1 + O=[C]OCO | 455 |
| O-H | CC(C)c1cccc(C(=O)OC[O])c1 + [H] | 450 |
| C-H | [CH2]C(C)c1cccc(C(=O)OCO)c1 + [H] | 426 |
| C-C | C[CH]C + O=C(OCO)c1c[c]ccc1 | 424 |
| C-O | [CH2]OC(=O)c1cccc(C(C)C)c1 + [OH] | 420 |
| C-O | CC(C)c1cccc([C]=O)c1 + [O]CO | 416 |
| C-H | CC(C)c1cccc(C(=O)O[CH]O)c1 + [H] | 409 |
| C-O | CC(C)c1cccc(C([O])=O)c1 + [CH2]O | 388 |
| C-H | C[C](C)c1cccc(C(=O)OCO)c1 + [H] | 364 |
| C-C | [CH3] + C[CH]c1cccc(C(=O)OCO)c1 | 321 |

**N#Cc1ccc(OO)cc1**

| bond | radicals formed | bond dissociation enthalpy (kJ/mol) |
| --- | --- | --- |
| C-C | [C]#N + OOc1cc[c]cc1 | 566 |
| C-H | N#Cc1c[c]c(OO)cc1 + [H] | 481 |
| C-H | N#Cc1[c]cc(OO)cc1 + [H] | 480 |
| O-H | N#Cc1ccc(O[O])cc1 + [H] | 367 |
| C-O | N#Cc1cc[c]cc1 + [O]O | 352 |
| O-O | N#Cc1ccc([O])cc1 + [OH] | 102 |

**COP(OC)OCc1ccc(N)cc1**

| bond | radicals formed | bond dissociation enthalpy (kJ/mol) |
| --- | --- | --- |
| C-H | COP(OC)OCc1c[c]c(N)cc1 + [H] | 474 |
| C-H | COP(OC)OCc1[c]cc(N)cc1 + [H] | 473 |
| C-N | COP(OC)OCc1cc[c]cc1 + [NH2] | 437 |
| C-C | [CH2]OP(OC)OC + Nc1cc[c]cc1 | 429 |
| C-H | [CH2]OP(OC)OCc1ccc(N)cc1 + [H] | 410 |
| O-P | CO[P]OC + Nc1ccc(C[O])cc1 | 404 |
| O-P | C[O] + CO[P]OCc1ccc(N)cc1 | 396 |
| N-H | COP(OC)OCc1ccc([NH])cc1 + [H] | 380 |
| C-H | COP(OC)O[CH]c1ccc(N)cc1 + [H] | 356 |
| C-O | [CH3] + COP([O])OCc1ccc(N)cc1 | 243 |
| C-O | COP([O])OC + [CH2]c1ccc(N)cc1 | 193 |

**CC(=O)c1ccc2nc(C3CC3)[nH]c2c1**

| bond | radicals formed | bond dissociation enthalpy (kJ/mol) |
| --- | --- | --- |
| C-C | CC(=O)c1ccc2n[c][nH]c2c1 + [CH]1CC1 | 504 |
| C-H | CC(=O)c1c[c]c2nc(C3CC3)[nH]c2c1 + [H] | 480 |
| C-H | CC(=O)c1[c]c2[nH]c(C3CC3)nc2cc1 + [H] | 473 |
| C-H | CC(=O)c1[c]cc2nc(C3CC3)[nH]c2c1 + [H] | 469 |
| C-H | CC(=O)c1ccc2nc(C3[CH]C3)[nH]c2c1 + [H] | 456 |
| C-H | CC(=O)c1ccc2nc([C]3CC3)[nH]c2c1 + [H] | 422 |
| C-C | C[C]=O + [c]1ccc2nc(C3CC3)[nH]c2c1 | 417 |
| N-H | CC(=O)c1ccc2c(c1)[N]C(C1CC1)=N2 + [H] | 409 |
| C-H | [CH2]C(=O)c1ccc2nc(C3CC3)[nH]c2c1 + [H] | 408 |
| C-C | [CH3] + O=[C]c1ccc2nc(C3CC3)[nH]c2c1 | 355 |

**CC(C)(C)CC=CCS(C)(=O)=O**

| bond | radicals formed | bond dissociation enthalpy (kJ/mol) |
| --- | --- | --- |
| C-H | CC(C)(C)CC=[C]CS(C)(=O)=O + [H] | 460 |
| C-H | CC(C)(C)C[C]=CCS(C)(=O)=O + [H] | 451 |
| C-C | [CH]=CCC(C)(C)C + [CH2]S(C)(=O)=O | 442 |
| C-H | [CH2]S(=O)(=O)CC=CCC(C)(C)C + [H] | 438 |
| C-H | [CH2]C(C)(C)CC=CCS(C)(=O)=O + [H] | 430 |
| C-C | [CH2]C(C)(C)C + [CH]=CCS(C)(=O)=O | 429 |
| C-H | CC(C)(C)CC=C[CH]S(C)(=O)=O + [H] | 367 |
| C-C | [CH3] + C[C](C)CC=CCS(C)(=O)=O | 366 |
| C-H | CC(C)(C)[CH]C=CCS(C)(=O)=O + [H] | 364 |
| C-C | C[C](C)C + [CH2]C=CCS(C)(=O)=O | 303 |
| C-S | CC(C)(C)CC=CC[S](=O)=O + [CH3] | 302 |
| C-S | [CH2]C=CCC(C)(C)C + C[S](=O)=O | 245 |

**CCC(Cl)CC#N**

| bond | radicals formed | bond dissociation enthalpy (kJ/mol) |
| --- | --- | --- |
| C-C | [CH2]C(Cl)CC + [C]#N | 500 |
| C-H | [CH2]CC(Cl)CC#N + [H] | 426 |
| C-H | C[CH]C(Cl)CC#N + [H] | 411 |
| C-H | CC[C](Cl)CC#N + [H] | 408 |
| C-H | CCC(Cl)[CH]C#N + [H] | 394 |
| C-C | [CH3] + [CH2]C(Cl)CC#N | 379 |
| C-C | [CH2]C + N#CC[CH]Cl | 376 |
| C-Cl | CC[CH]CC#N + [Cl] | 356 |
| C-C | CC[CH]Cl + [CH2]C#N | 339 |

**COC(=N)CO**

| bond | radicals formed | bond dissociation enthalpy (kJ/mol) |
| --- | --- | --- |
| O-H | COC(=N)C[O] + [H] | 441 |
| N-H | COC(=[N])CO + [H] | 418 |
| C-H | [CH2]OC(=N)CO + [H] | 416 |
| C-O | C[O] + N=[C]CO | 412 |
| C-C | CO[C]=N + [CH2]O | 382 |
| C-O | [CH2]C(=N)OC + [OH] | 368 |
| C-H | COC(=N)[CH]O + [H] | 357 |
| C-O | [CH3] + N=C([O])CO | 326 |

**O=C(Cc1ccc(F)cc1)OP(=O)(O)O**

| bond | radicals formed | bond dissociation enthalpy (kJ/mol) |
| --- | --- | --- |
| C-F | O=C(Cc1cc[c]cc1)OP(=O)(O)O + [F] | 529 |
| O-P | O=C(Cc1ccc(F)cc1)O[P](=O)O + [OH] | 518 |
| O-H | [O]P(=O)(O)OC(=O)Cc1ccc(F)cc1 + [H] | 488 |
| C-H | O=C(Cc1c[c]c(F)cc1)OP(=O)(O)O + [H] | 484 |
| C-H | O=C(Cc1[c]cc(F)cc1)OP(=O)(O)O + [H] | 475 |
| O-P | [O]C(=O)Cc1ccc(F)cc1 + O=[P](O)O | 463 |
| C-O | O=[C]Cc1ccc(F)cc1 + [O]P(=O)(O)O | 425 |
| C-C | [CH2]C(=O)OP(=O)(O)O + Fc1cc[c]cc1 | 414 |
| C-H | O=C([CH]c1ccc(F)cc1)OP(=O)(O)O + [H] | 350 |
| C-C | O=[C]OP(=O)(O)O + [CH2]c1ccc(F)cc1 | 349 |